Conformers of CC(C)CNCBr (calculated, gas phase, atoms numbered as in the SMILES, hydrogens last, ±0.004 eV)

| conformer | shape | relative energy (eV) |
| --- | --- | --- |
| 1 | C1-C2-C4-N5 -173°; C2-C4-N5-C6 -174°; C4-N5-C6-Br7 -63° | 0.000 |
| 2 | C1-C2-C4-N5 -61°; C2-C4-N5-C6 -171°; C4-N5-C6-Br7 -64° | 0.005 |
| 3 | C1-C2-C4-N5 -179°; C2-C4-N5-C6 62°; C4-N5-C6-Br7 59° | 0.013 |
| 4 | C1-C2-C4-N5 -60°; C2-C4-N5-C6 110°; C4-N5-C6-Br7 66° | 0.065 |
| 5 | C1-C2-C4-N5 61°; C2-C4-N5-C6 -107°; C4-N5-C6-Br7 -66° | 0.074 |